Conformers, calculated (isolated molecules, atoms numbered as in the SMILES, hydrogens last, ±0.4 kJ/mol)

Nc1ccc(CC(=O)/N=C/C2CCC2)cc1:

| conformer | shape | relative energy (kJ/mol) |
| --- | --- | --- |
| 1 | H17-N1-C2-C3 157°; C4-C5-C6-C7 69°; C5-C6-C7-O8 -124°; C6-C7-N9-C10 -112°; N9-C10-C11-C12 -100° | 0.00 |
| 2 | H17-N1-C2-C3 -157°; C4-C5-C6-C7 -80°; C5-C6-C7-O8 123°; C6-C7-N9-C10 116°; N9-C10-C11-C12 4° | 0.98 |
| 3 | H17-N1-C2-C3 27°; C4-C5-C6-C7 -78°; C5-C6-C7-O8 132°; C6-C7-N9-C10 118°; N9-C10-C11-C12 4° | 1.50 |
| 4 | H17-N1-C2-C3 156°; C4-C5-C6-C7 70°; C5-C6-C7-O8 -110°; C6-C7-N9-C10 -105°; N9-C10-C11-C12 108° | 2.62 |

Nc1ccc(CC(=O)/N=C/OC(F)(F)F)cc1:

| conformer | shape | relative energy (kJ/mol) |
| --- | --- | --- |
| 1 | H18-N1-C2-C3 27°; C4-C5-C6-C7 94°; C5-C6-C7-O8 114°; C6-C7-N9-C10 127°; N9-C10-O11-C12 1° | 0.00 |
| 2 | H18-N1-C2-C3 -27°; C4-C5-C6-C7 84°; C5-C6-C7-O8 -118°; C6-C7-N9-C10 -126°; N9-C10-O11-C12 -2° | 0.26 |
| 3 | H18-N1-C2-C3 157°; C4-C5-C6-C7 103°; C5-C6-C7-O8 110°; C6-C7-N9-C10 95°; N9-C10-O11-C12 177° | 1.94 |

Nc1ccc(CC(=O)/N=C\OC(F)(F)F)cc1:

| conformer | shape | relative energy (kJ/mol) |
| --- | --- | --- |
| 1 | H18-N1-C2-C3 -156°; C4-C5-C6-C7 79°; C5-C6-C7-O8 -121°; C6-C7-N9-C10 -99°; N9-C10-O11-C12 172° | 0.00 |
| 2 | H18-N1-C2-C3 157°; C4-C5-C6-C7 77°; C5-C6-C7-O8 -120°; C6-C7-N9-C10 -99°; N9-C10-O11-C12 170° | 0.24 |

O=C(CB(O)O)/N=C/B(O)O:

| conformer | shape | relative energy (kJ/mol) |
| --- | --- | --- |
| 1 | O1-C2-C3-B4 36°; C2-C3-B4-O5 -22°; C3-B4-O5-H14 2°; C3-B4-O6-H15 178°; O1-C2-N7-C8 66°; hydrogen bond O5-H···O1 1.94 Å | 0.00 |
| 2 | O1-C2-C3-B4 29°; C2-C3-B4-O5 161°; C3-B4-O5-H14 178°; C3-B4-O6-H15 2°; O1-C2-N7-C8 -61°; hydrogen bond O6-H···O1 1.92 Å | 0.18 |
| 3 | O1-C2-C3-B4 96°; C2-C3-B4-O5 15°; C3-B4-O5-H14 -180°; C3-B4-O6-H15 2°; O1-C2-N7-C8 -64° | 15.64 |
| 4 | O1-C2-C3-B4 100°; C2-C3-B4-O5 -179°; C3-B4-O5-H14 179°; C3-B4-O6-H15 -179°; O1-C2-N7-C8 -64° | 25.55 |

O=C(CB(O)O)/N=C/C(F)(F)F:

| conformer | shape | relative energy (kJ/mol) |
| --- | --- | --- |
| 1 | O1-C2-C3-B4 -39°; C2-C3-B4-O5 -158°; C3-B4-O5-H15 -178°; C3-B4-O6-H16 -2°; O1-C2-N7-C8 -70°; hydrogen bond O6-H···O1 1.98 Å | 0.00 |
| 2 | O1-C2-C3-B4 102°; C2-C3-B4-O5 -175°; C3-B4-O5-H15 0°; C3-B4-O6-H16 -180°; O1-C2-N7-C8 -67° | 9.80 |
| 3 | O1-C2-C3-B4 -114°; C2-C3-B4-O5 143°; C3-B4-O5-H15 -4°; C3-B4-O6-H16 2°; O1-C2-N7-C8 -46°; hydrogen bond O6-H···N7 2.08 Å | 12.02 |
| 4 | O1-C2-C3-B4 -101°; C2-C3-B4-O5 173°; C3-B4-O5-H15 180°; C3-B4-O6-H16 -180°; O1-C2-N7-C8 65° | 19.58 |
| 5 | O1-C2-C3-B4 -99°; C2-C3-B4-O5 -164°; C3-B4-O5-H15 -178°; C3-B4-O6-H16 180°; O1-C2-N7-C8 -49° | 24.64 |

O=C(CB(O)O)/N=C/C1CCC1:

| conformer | shape | relative energy (kJ/mol) |
| --- | --- | --- |
| 1 | O1-C2-C3-B4 121°; C2-C3-B4-O5 -147°; C3-B4-O5-H15 -178°; C3-B4-O6-H16 -3°; O1-C2-N7-C8 43°; hydrogen bond O6-H···N7 1.96 Å | 0.00 |
| 2 | O1-C2-C3-B4 -121°; C2-C3-B4-O5 148°; C3-B4-O5-H15 178°; C3-B4-O6-H16 2°; O1-C2-N7-C8 -41°; hydrogen bond O6-H···N7 1.97 Å | 0.68 |
| 3 | O1-C2-C3-B4 -18°; C2-C3-B4-O5 13°; C3-B4-O5-H15 -2°; C3-B4-O6-H16 -178°; O1-C2-N7-C8 57°; hydrogen bond O5-H···O1 1.88 Å | 2.17 |